Conformers (calculated, gas phase, atoms numbered as in the SMILES, hydrogens last, ±0.1 kcal/mol)

**CSC(=O)CCC(=O)C(N)=O**

conformer: shape, energy above the lowest (kcal/mol)
1: C1-S2-C3-O4 -1°; S2-C3-C5-C6 163°; C3-C5-C6-C7 -66°; C5-C6-C7-O8 -5°; C6-C7-C9-N10 -177°, 0.00
2: C1-S2-C3-O4 0°; S2-C3-C5-C6 -174°; C3-C5-C6-C7 67°; C5-C6-C7-O8 12°; C6-C7-C9-N10 177°, 0.03
3: C1-S2-C3-O4 -2°; S2-C3-C5-C6 146°; C3-C5-C6-C7 49°; C5-C6-C7-O8 -134°; C6-C7-C9-N10 -173°, 0.52
4: C1-S2-C3-O4 -1°; S2-C3-C5-C6 140°; C3-C5-C6-C7 171°; C5-C6-C7-O8 -4°; C6-C7-C9-N10 177°, 1.06
5: C1-S2-C3-O4 0°; S2-C3-C5-C6 180°; C3-C5-C6-C7 179°; C5-C6-C7-O8 -1°; C6-C7-C9-N10 179°, 1.24

**CSC(=O)CCC(=O)C=O**

1: C1-S2-C3-O4 -2°; S2-C3-C5-C6 165°; C3-C5-C6-C7 62°; C5-C6-C7-O8 48°; C6-C7-C9-O10 -9°, 0.00
2: C1-S2-C3-O4 0°; S2-C3-C5-C6 -178°; C3-C5-C6-C7 66°; C5-C6-C7-O8 20°; C6-C7-C9-O10 -4°, 0.16
3: C1-S2-C3-O4 -1°; S2-C3-C5-C6 165°; C3-C5-C6-C7 -66°; C5-C6-C7-O8 -10°; C6-C7-C9-O10 5°, 0.19
4: C1-S2-C3-O4 -2°; S2-C3-C5-C6 144°; C3-C5-C6-C7 48°; C5-C6-C7-O8 -140°; C6-C7-C9-O10 20°, 0.67
5: C1-S2-C3-O4 0°; S2-C3-C5-C6 180°; C3-C5-C6-C7 -180°; C5-C6-C7-O8 0°; C6-C7-C9-O10 -1°, 1.38

**CSC(=O)CCC(=O)CN**

1: C1-S2-C3-O4 -1°; S2-C3-C5-C6 175°; C3-C5-C6-C7 66°; C5-C6-C7-O8 37°; C6-C7-C9-N10 -176°, 0.00
2: C1-S2-C3-O4 -1°; S2-C3-C5-C6 171°; C3-C5-C6-C7 65°; C5-C6-C7-O8 46°; C6-C7-C9-N10 29°, 1.24
3: C1-S2-C3-O4 0°; S2-C3-C5-C6 180°; C3-C5-C6-C7 180°; C5-C6-C7-O8 -1°; C6-C7-C9-N10 -180°, 1.47
4: C1-S2-C3-O4 1°; S2-C3-C5-C6 23°; C3-C5-C6-C7 65°; C5-C6-C7-O8 21°; C6-C7-C9-N10 -176°, 1.95